# Reaction energies (calculated, isolated molecules, 298.15 K, ±0.6 to 1.2 kcal/mol)

reaction: type | reaction enthalpy (kcal/mol)
- CC(C)(Cl)c1nnc(C(=O)OC23CCCCCC2CCCN3)s1 + hydrogen chloride (Cl) → CC(C)c1nnc(C(=O)OC23CCCCCC2CCCN3)s1 + chlorine (ClCl): reverse of the chlorination of a saturated carbon | 31.2
- CC(C)c1nnc(C(=O)OC23CCCCCC2C(Cl)CCN3)s1 + hydrogen chloride (Cl) → CC(C)c1nnc(C(=O)OC23CCCCCC2CCCN3)s1 + chlorine (ClCl): reverse of the chlorination of a saturated carbon | 31.7
- CC(C)c1nnc(CC(=O)NC=COCC=NO)n1C(C)C → CC(C)c1nnc(CC(=O)NC#COCC=NO)n1C(C)C + hydrogen ([H][H]): reverse of the hydrogenation of the C#C bond to C=C | 55.9
- CC(C)c1nnc(CC(=O)O)n1C(C)C + NC#COCC=NO → CC(C)c1nnc(CC(=O)NC#COCC=NO)n1C(C)C + water (O): reverse of the hydrolysis of the C(=O)-N bond | -5.0
- ethane (CC) + CCc1nnc[nH]1 → CC(C)c1nnc[nH]1 + methane (C): reverse of the exchange of groups with methane | -4.1
- CC(CCl)c1nnc[nH]1 + hydrogen chloride (Cl) → CC(C)c1nnc[nH]1 + chlorine (ClCl): reverse of the chlorination of a saturated carbon | 29.7
- CC(C)c1nnc(Cl)s1 + hydrogen chloride (Cl) → CC(C)c1nncs1 + chlorine (ClCl): reverse of the chlorination of the aromatic ring | 25.5
- CC(C)(Cl)c1nncs1 + hydrogen chloride (Cl) → CC(C)c1nncs1 + chlorine (ClCl): reverse of the chlorination of a saturated carbon | 30.3